**Tautomeric equilibria (computed, gas phase, 298.15 K, ±1.5 kJ/mol)**

| tautomer A | tautomer B | ΔH (A to B) (kJ/mol) | ΔG (A to B) (kJ/mol) |
| --- | --- | --- | --- |
| OC=CCC(F)(F)F | O=CCCC(F)(F)F | -37 | -37 |